Tautomers (computed, gas phase, 298.15 K, machine-learned potential, ±2 kJ/mol):

tautomer A: tautomer B, ΔH (A to B) (kJ/mol), ΔG (A to B) (kJ/mol)
COCNC(=O)OCN=C(C)O: COCNC(=O)OCNC(C)=O, -59, -63
C=C(O)NCOC(=O)NCOC: COCNC(=O)OCNC(C)=O, -106, -108
COCN=C(O)OCN=C(C)O: COCNC(=O)OCNC(C)=O, -141, -143
C=C(O)NCOC(O)=NCOC: COCNC(=O)OCNC(C)=O, -184, -189
CC(C)c1cccc(C(O)=NCC2CC2)c1: CC(C)c1cccc(C(=O)NCC2CC2)c1, -60, -62